Computed proton affinities of C=COC(C=C)Cc1ccccc1 (gas phase, 298.15 K, ±0.6 kcal/mol):

ion formed: atom, proton affinity (kcal/mol)
- C=C[OH+]C(C=C)Cc1ccccc1: O, 200.0